Reaction energies (computed, gas phase, 298.15 K, ±3 kJ/mol):

reaction	reaction enthalpy (kJ/mol)	Gibbs energy of reaction (kJ/mol)
C=CCOC=C[N+](=O)[O-] + 1,3-butadiene, C=CC=C ⇌ O=[N+]([O-])C=COCC1CC=CCC1	-174	-111
C=CCOC=C[N+](=O)[O-] + 1,3-butadiene, C=CC=C ⇌ C=CCOC1CC=CCC1[N+](=O)[O-]	-170	-108
NCCNS(=O)(=O)CBr + chlorine, ClCl ⇌ NCCNS(=O)(=O)C(Cl)Br + hydrogen chloride, Cl	-95	-91
NCCNS(=O)(=O)CBr + chlorine, ClCl ⇌ NC(Cl)CNS(=O)(=O)CBr + hydrogen chloride, Cl	-143	-139
CC(=O)NCOc1cccc(C(F)(F)F)c1 + chlorine, ClCl ⇌ CC(=O)NC(Cl)Oc1cccc(C(F)(F)F)c1 + hydrogen chloride, Cl	-120	-120
CC(=O)NCOc1cccc(C(F)(F)F)c1 + chlorine, ClCl ⇌ CC(=O)NCOc1cccc(C(F)(F)F)c1Cl + hydrogen chloride, Cl	-103	-100
C=Cc1cc(O)c(C(=O)OC)o1 + 1,3-butadiene, C=CC=C ⇌ COC(=O)c1oc(C2CC=CCC2)cc1O	-156	-94
C=Cc1cc(O)c(C(=O)OC)o1 + hydrogen chloride, Cl ⇌ COC(=O)c1oc(CCCl)cc1O	-48	-4
C=CCC1COOC1 + methane, C ⇌ ethylene, C=C + CCC1COOC1	21	16
C=CCC1COOC1 + hydrogen bromide, Br ⇌ CC(Br)CC1COOC1	-82	-38
CN(CC(C)(C)C)N=O + chlorine, ClCl ⇌ CC(C)(C)CN(CCl)N=O + hydrogen chloride, Cl	-120	-116
CN(CC(C)(C)C)N=O + methane, C ⇌ isobutane, CC(C)C + CCN(C)N=O	21	11
COCC(Oc1ccccc1)c1ccccc1 + chlorine, ClCl ⇌ COCC(Cl)(Oc1ccccc1)c1ccccc1 + hydrogen chloride, Cl	-122	-116
COCC(Oc1ccccc1)c1ccccc1 + chlorine, ClCl ⇌ ClCOCC(Oc1ccccc1)c1ccccc1 + hydrogen chloride, Cl	-137	-132